Calculated conformers (gas phase, atoms numbered as in the SMILES, hydrogens last, machine-learned potential, ±0.4 kJ/mol):

**CO[C@@](N)(O)CC(C)C**

conformer	shape	relative energy (kJ/mol)
1	C1-O2-C3-N4 -171°; O2-C3-N4-H13 -39°; O2-C3-O5-H15 -73°; O2-C3-C6-C7 64°; C3-C6-C7-C8 165°	0.00
2	C1-O2-C3-N4 176°; O2-C3-N4-H13 43°; O2-C3-O5-H15 -59°; O2-C3-C6-C7 52°; C3-C6-C7-C8 -150°	2.91
3	C1-O2-C3-N4 174°; O2-C3-N4-H13 160°; O2-C3-O5-H15 -56°; O2-C3-C6-C7 162°; C3-C6-C7-C8 -171°	4.44
4	C1-O2-C3-N4 -54°; O2-C3-N4-H13 -75°; O2-C3-O5-H15 64°; O2-C3-C6-C7 73°; C3-C6-C7-C8 173°	4.98
5	C1-O2-C3-N4 -57°; O2-C3-N4-H13 -73°; O2-C3-O5-H15 68°; O2-C3-C6-C7 -71°; C3-C6-C7-C8 65°	5.47

**OC[C@@H](Cc1ccns1)Cc1cnccc1Cl**

conformer	shape	relative energy (kJ/mol)
1	H18-O1-C2-C3 172°; O1-C2-C3-C4 -61°; C2-C3-C4-C5 -58°; C3-C4-C5-C6 -72°; C2-C3-C10-C11 62°	0.00
2	H18-O1-C2-C3 -180°; O1-C2-C3-C4 -61°; C2-C3-C4-C5 -58°; C3-C4-C5-C6 104°; C2-C3-C10-C11 59°	0.17
3	H18-O1-C2-C3 -179°; O1-C2-C3-C4 -64°; C2-C3-C4-C5 -177°; C3-C4-C5-C6 -112°; C2-C3-C10-C11 60°	1.03
4	H18-O1-C2-C3 171°; O1-C2-C3-C4 -59°; C2-C3-C4-C5 -61°; C3-C4-C5-C6 -75°; C2-C3-C10-C11 171°	2.81
5	H18-O1-C2-C3 -85°; O1-C2-C3-C4 -58°; C2-C3-C4-C5 -172°; C3-C4-C5-C6 63°; C2-C3-C10-C11 67°	4.06

**O=S(=O)([C@@H]1CCCCO1)[C@@H]1CCCCO1**

conformer	shape	relative energy (kJ/mol)
1	O1-S2-C4-C5 -69°; O1-S2-C10-C11 62°; S2 on C4 equatorial; S2 on C10 equatorial	0.00
2	O1-S2-C4-C5 -65°; O1-S2-C10-C11 61°	9.95
3	O1-S2-C4-C5 -171°; O1-S2-C10-C11 -41°; S2 on C4 equatorial; S2 on C10 equatorial	13.71
4	O1-S2-C4-C5 -62°; O1-S2-C10-C11 63°	16.23
5	O1-S2-C4-C5 67°; O1-S2-C10-C11 -64°	20.22